Calculated enthalpies of isomers of C7H6N2S (gas phase, 298.15 K, ±0.5 kcal/mol)

isomer,ΔH relative to the lowest isomer listed (kcal/mol)
c1csc(-c2cnc[nH]2)c1,0.0
c1csc(-c2cc[nH]n2)c1,9.7
CC#Cc1nccc(S)n1,35.0